Conformers (calculated, isolated molecules, atoms numbered as in the SMILES, hydrogens last, ±0.004 eV)

CP(C)CO/C=C\c1ccc(F)cc1:

conformer: shape | energy above the lowest (eV)
- 1: C1-P2-C4-O5 51°; P2-C4-O5-C6 180°; C4-O5-C6-C7 178°; C6-C7-C8-C9 3° | 0.000
- 2: C1-P2-C4-O5 54°; P2-C4-O5-C6 -99°; C4-O5-C6-C7 165°; C6-C7-C8-C9 -171° | 0.001
- 3: C1-P2-C4-O5 50°; P2-C4-O5-C6 -101°; C4-O5-C6-C7 162°; C6-C7-C8-C9 -170° | 0.001
- 4: C1-P2-C4-O5 48°; P2-C4-O5-C6 100°; C4-O5-C6-C7 -168°; C6-C7-C8-C9 -5° | 0.001

CP(C)CO/C=C/c1ccco1:

- 1: C1-P2-C4-O5 51°; P2-C4-O5-C6 -180°; C4-O5-C6-C7 0°; C6-C7-C8-C9 180° | 0.000
- 2: C1-P2-C4-O5 -172°; P2-C4-O5-C6 -179°; C4-O5-C6-C7 1°; C6-C7-C8-C9 -178° | 0.062
- 3: C1-P2-C4-O5 51°; P2-C4-O5-C6 180°; C4-O5-C6-C7 0°; C6-C7-C8-C9 0° | 0.062
- 4: C1-P2-C4-O5 -51°; P2-C4-O5-C6 -179°; C4-O5-C6-C7 173°; C6-C7-C8-C9 179° | 0.067
- 5: C1-P2-C4-O5 66°; P2-C4-O5-C6 79°; C4-O5-C6-C7 -3°; C6-C7-C8-C9 177° | 0.087

CP(C)CO/C=C\c1ccco1:

- 1: C1-P2-C4-O5 53°; P2-C4-O5-C6 -97°; C4-O5-C6-C7 166°; C6-C7-C8-C9 5° | 0.000
- 2: C1-P2-C4-O5 51°; P2-C4-O5-C6 180°; C4-O5-C6-C7 180°; C6-C7-C8-C9 0° | 0.000
- 3: C1-P2-C4-O5 69°; P2-C4-O5-C6 73°; C4-O5-C6-C7 -168°; C6-C7-C8-C9 -3° | 0.048
- 4: C1-P2-C4-O5 -177°; P2-C4-O5-C6 177°; C4-O5-C6-C7 174°; C6-C7-C8-C9 0° | 0.072

CS(=O)(=O)/C=C/OC[C@@H]1CO1:

- 1: C1-S2-C5-C6 -109°; C5-C6-O7-C8 1°; C6-O7-C8-C9 -179°; O7-C8-C9-C10 152° | 0.000
- 2: C1-S2-C5-C6 -111°; C5-C6-O7-C8 -1°; C6-O7-C8-C9 180°; O7-C8-C9-C10 -96° | 0.008
- 3: C1-S2-C5-C6 110°; C5-C6-O7-C8 -1°; C6-O7-C8-C9 -178°; O7-C8-C9-C10 -96° | 0.010
- 4: C1-S2-C5-C6 110°; C5-C6-O7-C8 -8°; C6-O7-C8-C9 91°; O7-C8-C9-C10 20° | 0.028
- 5: C1-S2-C5-C6 107°; C5-C6-O7-C8 172°; C6-O7-C8-C9 -79°; O7-C8-C9-C10 147° | 0.032

CS(=O)(=O)/C=C\OC[C@@H]1CO1:

- 1: C1-S2-C5-C6 65°; C5-C6-O7-C8 159°; C6-O7-C8-C9 -69°; O7-C8-C9-C10 152° | 0.000
- 2: C1-S2-C5-C6 -64°; C5-C6-O7-C8 -173°; C6-O7-C8-C9 -73°; O7-C8-C9-C10 151° | 0.016
- 3: C1-S2-C5-C6 62°; C5-C6-O7-C8 177°; C6-O7-C8-C9 82°; O7-C8-C9-C10 18° | 0.021
- 4: C1-S2-C5-C6 66°; C5-C6-O7-C8 144°; C6-O7-C8-C9 -78°; O7-C8-C9-C10 -83° | 0.057
- 5: C1-S2-C5-C6 -64°; C5-C6-O7-C8 -160°; C6-O7-C8-C9 -171°; O7-C8-C9-C10 -92° | 0.068

CS(=O)(=O)/C=C/OCCO:

- 1: C1-S2-C5-C6 111°; C5-C6-O7-C8 0°; C6-O7-C8-C9 179°; O7-C8-C9-O10 -64°; C8-C9-O10-H20 61° | 0.000
- 2: C1-S2-C5-C6 111°; C5-C6-O7-C8 0°; C6-O7-C8-C9 -179°; O7-C8-C9-O10 -178°; C8-C9-O10-H20 -176° | 0.080
- 3: C1-S2-C5-C6 112°; C5-C6-O7-C8 -171°; C6-O7-C8-C9 83°; O7-C8-C9-O10 62°; C8-C9-O10-H20 -59° | 0.089
- 4: C1-S2-C5-C6 114°; C5-C6-O7-C8 -6°; C6-O7-C8-C9 96°; O7-C8-C9-O10 -69°; C8-C9-O10-H20 70° | 0.096